# Computed bond strengths (isolated molecules, 298.15 K, some bonds left out, ±0.03 eV)

## CNC1SC1C(C)=O

bond: radicals formed; bond dissociation enthalpy (eV)
C-N: C[NH] + CC(=O)C1[CH]S1; 3.841
C-C: CNC1[CH]S1 + C[C]=O; 3.562
C-C: CNC1SC1[C]=O + [CH3]; 3.745
C-H: [CH2]NC1SC1C(C)=O + [H]; 4.132
C-H: CN[C]1SC1C(C)=O + [H]; 4.238
C-H: [CH2]C(=O)C1SC1NC + [H]; 4.204

## CNC1c2c(cc(C(C)=O)c(C=O)c2OC)C1F

C-N: [CH3] + COc1c(C=O)c(C(C)=O)cc2c1C([NH])C2F; 3.627
C-N: C[NH] + COc1c2c(cc(C(C)=O)c1C=O)C(F)[CH]2; 3.436
C-C: CNC1c2c(c[c]c(C=O)c2OC)C1F + C[C]=O; 4.084
C-C: CNC1c2c(OC)[c]c(C(C)=O)cc2C1F + [CH]=O; 4.054
C-O: CNC1c2[c]c(C=O)c(C(C)=O)cc2C1F + C[O]; 4.497
C-O: CNC1c2c(cc(C(C)=O)c(C=O)c2[O])C1F + [CH3]; 2.992
C-F: CNC1[CH]c2cc(C(C)=O)c(C=O)c(OC)c21 + [F]; 4.537
C-H: [CH2]NC1c2c(cc(C(C)=O)c(C=O)c2OC)C1F + [H]; 4.068
N-H: C[N]C1c2c(cc(C(C)=O)c(C=O)c2OC)C1F + [H]; 4.156
C-H: CN[C]1c2c(cc(C(C)=O)c(C=O)c2OC)C1F + [H]; 3.825
C-H: CNC1c2c([c]c(C(C)=O)c(C=O)c2OC)C1F + [H]; 4.978
C-H: [CH2]C(=O)c1cc2c(c(OC)c1C=O)C(NC)C2F + [H]; 4.181
C-H: CNC1c2c(cc(C(C)=O)c([C]=O)c2OC)C1F + [H]; 3.985
C-H: [CH2]Oc1c(C=O)c(C(C)=O)cc2c1C(NC)C2F + [H]; 4.254
C-H: CNC1[C](F)c2cc(C(C)=O)c(C=O)c(OC)c21 + [H]; 4.021

## CNC1c2cc(C(C)C)c(NN)c(S(C)(=O)=O)c2CC1C=O

C-N: [CH3] + CC(C)c1cc2c(c(S(C)(=O)=O)c1NN)CC(C=O)C2[NH]; 3.578
C-N: C[NH] + CC(C)c1cc2c(c(S(C)(=O)=O)c1NN)CC(C=O)[CH]2; 3.068
C-C: CNC1c2c[c]c(NN)c(S(C)(=O)=O)c2CC1C=O + C[CH]C; 4.227
C-C: C[CH]c1cc2c(c(S(C)(=O)=O)c1NN)CC(C=O)C2NC + [CH3]; 3.326
C-N: CNC1c2cc(C(C)C)[c]c(S(C)(=O)=O)c2CC1C=O + [NH]N; 3.560
N-N: CNC1c2cc(C(C)C)c([NH])c(S(C)(=O)=O)c2CC1C=O + [NH2]; 2.261
C-S: CNC1c2cc(C(C)C)c(NN)[c]c2CC1C=O + C[S](=O)=O; 3.562
C-S: CNC1c2cc(C(C)C)c(NN)c([S](=O)=O)c2CC1C=O + [CH3]; 3.169
C-C: CNC1[CH]Cc2c1cc(C(C)C)c(NN)c2S(C)(=O)=O + [CH]=O; 3.566
C-H: [CH2]NC1c2cc(C(C)C)c(NN)c(S(C)(=O)=O)c2CC1C=O + [H]; 3.975
N-H: C[N]C1c2cc(C(C)C)c(NN)c(S(C)(=O)=O)c2CC1C=O + [H]; 4.159
C-H: CN[C]1c2cc(C(C)C)c(NN)c(S(C)(=O)=O)c2CC1C=O + [H]; 3.524
C-H: CNC1c2[c]c(C(C)C)c(NN)c(S(C)(=O)=O)c2CC1C=O + [H]; 4.836
C-H: CNC1c2cc([C](C)C)c(NN)c(S(C)(=O)=O)c2CC1C=O + [H]; 3.898
C-H: [CH2]C(C)c1cc2c(c(S(C)(=O)=O)c1NN)CC(C=O)C2NC + [H]; 4.406
N-H: CNC1c2cc(C(C)C)c([N]N)c(S(C)(=O)=O)c2CC1C=O + [H]; 3.466
N-H: CNC1c2cc(C(C)C)c(N[NH])c(S(C)(=O)=O)c2CC1C=O + [H]; 3.493
C-H: CNC1c2cc(C(C)C)c(NN)c(S(C)(=O)=O)c2[CH]C1C=O + [H]; 3.826
C-H: CNC1[C](C=O)Cc2c1cc(C(C)C)c(NN)c2S(C)(=O)=O + [H]; 3.872
C-H: CNC1c2cc(C(C)C)c(NN)c(S(C)(=O)=O)c2CC1[C]=O + [H]; 3.896